Computed conformers (isolated molecules, atoms numbered as in the SMILES, hydrogens last, from a machine-learned potential, ±0.4 kJ/mol)

**CC(=O)NCC(=O)SCCl**

| conformer | shape | relative energy (kJ/mol) |
| --- | --- | --- |
| 1 | C1-C2-N4-C5 -174°; C2-N4-C5-C6 155°; N4-C5-C6-O7 10°; C5-C6-S8-C9 -174°; C6-S8-C9-Cl10 85° | 0.0 |
| 2 | C1-C2-N4-C5 -169°; C2-N4-C5-C6 100°; N4-C5-C6-O7 16°; C5-C6-S8-C9 -173°; C6-S8-C9-Cl10 87° | 1.1 |
| 3 | C1-C2-N4-C5 175°; C2-N4-C5-C6 -94°; N4-C5-C6-O7 -178°; C5-C6-S8-C9 179°; C6-S8-C9-Cl10 178° | 4.9 |
| 4 | C1-C2-N4-C5 180°; C2-N4-C5-C6 97°; N4-C5-C6-O7 178°; C5-C6-S8-C9 -180°; C6-S8-C9-Cl10 -172° | 5.2 |
| 5 | C1-C2-N4-C5 169°; C2-N4-C5-C6 -71°; N4-C5-C6-O7 -20°; C5-C6-S8-C9 176°; C6-S8-C9-Cl10 -176° | 7.9 |

**CS(=O)(=O)[C@@H](O)/C=C/C(=O)[C@H]1CO1**

| conformer | shape | relative energy (kJ/mol) |
| --- | --- | --- |
| 1 | C1-S2-C5-O6 -70°; S2-C5-O6-H18 -48°; S2-C5-C7-C8 -119°; C7-C8-C9-O10 -2°; C8-C9-C11-C12 -45°; hydrogen bond O6-H···O4 2.30 Å | 0.0 |
| 2 | C1-S2-C5-O6 -70°; S2-C5-O6-H18 -50°; S2-C5-C7-C8 83°; C7-C8-C9-O10 -1°; C8-C9-C11-C12 -45° | 3.1 |
| 3 | C1-S2-C5-O6 65°; S2-C5-O6-H18 54°; S2-C5-C7-C8 -125°; C7-C8-C9-O10 -1°; C8-C9-C11-C12 -48° | 6.9 |
| 4 | C1-S2-C5-O6 -73°; S2-C5-O6-H18 -48°; S2-C5-C7-C8 -124°; C7-C8-C9-O10 179°; C8-C9-C11-C12 -134° | 10.8 |
| 5 | C1-S2-C5-O6 65°; S2-C5-O6-H18 54°; S2-C5-C7-C8 -126°; C7-C8-C9-O10 -174°; C8-C9-C11-C12 -139° | 20.6 |

**CS(=O)(=O)[C@@H](O)/C=C\C(=O)[C@H]1CO1**

| conformer | shape | relative energy (kJ/mol) |
| --- | --- | --- |
| 1 | C1-S2-C5-O6 49°; S2-C5-O6-H18 84°; S2-C5-C7-C8 -76°; C7-C8-C9-O10 -37°; C8-C9-C11-C12 -51°; hydrogen bond O6-H···O10 1.72 Å | 0.0 |
| 2 | C1-S2-C5-O6 162°; S2-C5-O6-H18 -46°; S2-C5-C7-C8 105°; C7-C8-C9-O10 -22°; C8-C9-C11-C12 -45°; hydrogen bond O6-H···O4 2.22 Å | 10.8 |
| 3 | C1-S2-C5-O6 -65°; S2-C5-O6-H18 -54°; S2-C5-C7-C8 85°; C7-C8-C9-O10 12°; C8-C9-C11-C12 -51° | 16.7 |

**COC(=O)c1ccccc1[C@@H](CCC1CC1)C(=O)n1ncnn1**

| conformer | shape | relative energy (kJ/mol) |
| --- | --- | --- |
| 1 | C1-O2-C3-O4 0°; O2-C3-C5-C6 -30°; C9-C10-C11-C12 -73°; C10-C11-C12-C13 -171°; C11-C12-C13-C14 177° | 0.0 |
| 2 | C1-O2-C3-O4 0°; O2-C3-C5-C6 -22°; C9-C10-C11-C12 -87°; C10-C11-C12-C13 51°; C11-C12-C13-C14 176° | 6.6 |
| 3 | C1-O2-C3-O4 2°; O2-C3-C5-C6 28°; C9-C10-C11-C12 -18°; C10-C11-C12-C13 -167°; C11-C12-C13-C14 67° | 8.3 |
| 4 | C1-O2-C3-O4 -1°; O2-C3-C5-C6 -30°; C9-C10-C11-C12 -61°; C10-C11-C12-C13 -64°; C11-C12-C13-C14 177° | 12.6 |
| 5 | C1-O2-C3-O4 -2°; O2-C3-C5-C6 27°; C9-C10-C11-C12 103°; C10-C11-C12-C13 -88°; C11-C12-C13-C14 175° | 16.2 |

**C#C[C@@H](NC(C)=O)c1ccccc1**

| conformer | shape | relative energy (kJ/mol) |
| --- | --- | --- |
| 1 | C2-C3-N4-C5 -138°; C3-N4-C5-C6 -179°; C2-C3-C8-C9 -16° | 0.0 |
| 2 | C2-C3-N4-C5 -141°; C3-N4-C5-C6 -176°; C2-C3-C8-C9 160° | 0.0 |
| 3 | C2-C3-N4-C5 -72°; C3-N4-C5-C6 -16°; C2-C3-C8-C9 178° | 13.0 |
| 4 | C2-C3-N4-C5 -161°; C3-N4-C5-C6 11°; C2-C3-C8-C9 68° | 14.4 |
| 5 | C2-C3-N4-C5 62°; C3-N4-C5-C6 17°; C2-C3-C8-C9 -174° | 16.8 |

**C[S@@](=O)[C@@H](O)[C@@H](O)CC=O**

| conformer | shape | relative energy (kJ/mol) |
| --- | --- | --- |
| 1 | C1-S2-C4-O5 -75°; S2-C4-O5-H15 -31°; S2-C4-C6-O7 51°; C4-C6-O7-H17 -178°; C4-C6-C8-C9 180°; hydrogen bond O5-H···O3 1.91 Å; hydrogen bond O7-H···O10 2.10 Å | 0.0 |
| 2 | C1-S2-C4-O5 72°; S2-C4-O5-H15 93°; S2-C4-C6-O7 73°; C4-C6-O7-H17 -53°; C4-C6-C8-C9 82°; hydrogen bond O5-H···O10 1.89 Å; hydrogen bond O7-H···O3 1.88 Å | 0.9 |
| 3 | C1-S2-C4-O5 75°; S2-C4-O5-H15 -162°; S2-C4-C6-O7 79°; C4-C6-O7-H17 -56°; C4-C6-C8-C9 -53°; hydrogen bond O5-H···O10 2.01 Å; hydrogen bond O7-H···O3 1.94 Å | 5.6 |
| 4 | C1-S2-C4-O5 62°; S2-C4-O5-H15 86°; S2-C4-C6-O7 -67°; C4-C6-O7-H17 -170°; C4-C6-C8-C9 178°; hydrogen bond O5-H···O7 2.11 Å; hydrogen bond O7-H···O10 2.08 Å | 7.2 |
| 5 | C1-S2-C4-O5 69°; S2-C4-O5-H15 73°; S2-C4-C6-O7 -170°; C4-C6-O7-H17 31°; C4-C6-C8-C9 -60°; hydrogen bond O5-H···O10 1.76 Å; hydrogen bond O7-H···O5 2.19 Å | 9.9 |